Calculated conformers (gas phase, atoms numbered as in the SMILES, hydrogens last, ±0.4 kJ/mol):

C#CCNC(=O)CS(C)(=O)=O

conformer: shape | energy above the lowest (kJ/mol)
- 1: C2-C3-N4-C5 -84°; C3-N4-C5-O6 -11°; N4-C5-C7-S8 -58°; C5-C7-S8-C9 -52°; hydrogen bond N4-H···O10 2.10 Å | 0.00
- 2: C2-C3-N4-C5 177°; C3-N4-C5-O6 -3°; N4-C5-C7-S8 -53°; C5-C7-S8-C9 -57°; hydrogen bond N4-H···O10 2.11 Å | 3.61
- 3: C2-C3-N4-C5 165°; C3-N4-C5-O6 -7°; N4-C5-C7-S8 -87°; C5-C7-S8-C9 -64° | 4.90
- 4: C2-C3-N4-C5 172°; C3-N4-C5-O6 -5°; N4-C5-C7-S8 -48°; C5-C7-S8-C9 -178°; hydrogen bond N4-H···O11 2.10 Å | 9.74

CC(=O)Nc1c(Br)ncnc1CN[C@H]1CC[C@H]2CCCC[C@@H]21

- 1: C1-C2-N4-C5 -172°; C2-N4-C5-C6 123°; N10-C11-C12-N13 37°; C11-C12-N13-C14 65°; C12-N13-C14-C15 73°; C16 on C17 equatorial; C14 on C22 equatorial | 0.00
- 2: C1-C2-N4-C5 169°; C2-N4-C5-C6 -123°; N10-C11-C12-N13 -41°; C11-C12-N13-C14 -64°; C12-N13-C14-C15 154°; C16 on C17 equatorial; C14 on C22 equatorial | 3.20
- 3: C1-C2-N4-C5 168°; C2-N4-C5-C6 -123°; N10-C11-C12-N13 -48°; C11-C12-N13-C14 -76°; C12-N13-C14-C15 69°; C16 on C17 equatorial; C14 on C22 equatorial | 4.87
- 4: C1-C2-N4-C5 -171°; C2-N4-C5-C6 -136°; N10-C11-C12-N13 -138°; C11-C12-N13-C14 177°; C12-N13-C14-C15 70°; C16 on C17 equatorial; C14 on C22 equatorial | 5.52
- 5: C1-C2-N4-C5 -172°; C2-N4-C5-C6 120°; N10-C11-C12-N13 -72°; C11-C12-N13-C14 175°; C12-N13-C14-C15 64°; C16 on C17 equatorial; C14 on C22 equatorial; hydrogen bond N13-H···O3 2.15 Å | 7.70

CC(=O)Nc1c(Br)ncnc1CN[C@H]1CC[C@@H]2CCCC[C@H]21

- 1: C1-C2-N4-C5 177°; C2-N4-C5-C6 63°; N10-C11-C12-N13 136°; C11-C12-N13-C14 -87°; C12-N13-C14-C15 69°; C16 on C17 equatorial; C14 on C22 equatorial; hydrogen bond N4-H···N13 2.00 Å | 0.00
- 2: C1-C2-N4-C5 174°; C2-N4-C5-C6 -123°; N10-C11-C12-N13 -38°; C11-C12-N13-C14 -64°; C12-N13-C14-C15 154°; C16 on C17 equatorial; C14 on C22 equatorial | 0.85
- 3: C1-C2-N4-C5 -169°; C2-N4-C5-C6 121°; N10-C11-C12-N13 40°; C11-C12-N13-C14 -168°; C12-N13-C14-C15 72°; C16 on C17 equatorial; C14 on C22 equatorial | 5.45
- 4: C1-C2-N4-C5 10°; C2-N4-C5-C6 -71°; N10-C11-C12-N13 -124°; C11-C12-N13-C14 73°; C12-N13-C14-C15 71°; C16 on C17 equatorial; C14 on C22 equatorial; hydrogen bond N4-H···N13 2.11 Å | 7.18

CC(=O)Nc1c(Br)ncnc1CN[C@H]1CC[C@@H]2CCCC[C@@H]21

- 1: C1-C2-N4-C5 170°; C2-N4-C5-C6 -120°; N10-C11-C12-N13 -74°; C11-C12-N13-C14 -64°; C12-N13-C14-C15 173°; C16 on C17 axial; C14 on C22 equatorial | 0.00
- 2: C1-C2-N4-C5 -177°; C2-N4-C5-C6 -66°; N10-C11-C12-N13 -123°; C11-C12-N13-C14 -173°; C12-N13-C14-C15 177°; C16 on C17 axial; C14 on C22 equatorial; hydrogen bond N4-H···N13 2.10 Å | 1.51
- 3: C1-C2-N4-C5 -171°; C2-N4-C5-C6 -140°; N10-C11-C12-N13 -136°; C11-C12-N13-C14 -163°; C12-N13-C14-C15 -180°; C16 on C17 axial; C14 on C22 equatorial | 7.53
- 4: C1-C2-N4-C5 -178°; C2-N4-C5-C6 -64°; N10-C11-C12-N13 -133°; C11-C12-N13-C14 85°; C12-N13-C14-C15 173°; hydrogen bond N4-H···N13 2.04 Å | 10.16
- 5: C1-C2-N4-C5 -173°; C2-N4-C5-C6 -139°; N10-C11-C12-N13 -139°; C11-C12-N13-C14 86°; C12-N13-C14-C15 168° | 12.87